Proton affinities, calculated (gas phase, 298.15 K, ±0.02 eV)

COc1nc([N+](=O)[O-])cs1:

ion formed: atom; proton affinity (eV)
- COc1[nH+]c([N+](=O)[O-])cs1: N; 8.926
- C[OH+]c1nc([N+](=O)[O-])cs1: O; 7.085

COc1nccs1:

- COc1[nH+]ccs1: N; 9.515
- C[OH+]c1nccs1: O; 7.600

CS(=O)(=O)c1csc(-c2ccccc2)n1:

- CS(=O)(=O)c1csc(-c2ccccc2)[nH+]1: N; 9.367
- CS(=O)(=[OH+])c1csc(-c2ccccc2)n1: O; 8.694

CS(=O)(=O)c1csc(C(=O)O)n1:

- CS(=O)(=O)c1csc(C(=O)O)[nH+]1: N; 8.909
- CS(=O)(=[OH+])c1csc(C(=O)O)n1: O; 8.365
- CS(=O)(=O)c1csc(C(O)=[OH+])n1: O; 8.259
- CS(=O)(=O)c1csc(C(=O)[OH2+])n1: O; 7.413

CS(=O)(=O)c1csc(C2CC2)n1:

- CS(=O)(=O)c1csc(C2CC2)[nH+]1: N; 9.323
- CS(=O)(=[OH+])c1csc(C2CC2)n1: O; 8.686

CS(=O)(=O)c1csc(CN)n1:

- CS(=O)(=O)c1csc(CN)[nH+]1: N; 9.418
- CS(=O)(=O)c1csc(C[NH3+])n1: N; 9.262
- CS(=O)(=[OH+])c1csc(CN)n1: O; 8.576

CS(=O)(=O)c1csc(O)n1:

- CS(=O)(=O)c1csc(O)[nH+]1: N; 9.056
- CS(=O)(=[OH+])c1csc(O)n1: O; 8.649
- CS(=O)(=O)c1csc([OH2+])n1: O; 6.894

CS(=O)(=O)c1cscn1:

- CS(=O)(=O)c1csc[nH+]1: N; 9.101
- CS(=O)(=[OH+])c1cscn1: O; 8.592